## Conformers (computed, gas phase, atoms numbered as in the SMILES, hydrogens last, ±0.1 kcal/mol)

### N[C@@]1(/N=C\n2cnnn2)CC[C@@H]2N[C@@H]21

conformer: shape | energy above the lowest (kcal/mol)
- 1: H15-N1-C2-N3 -51°; N1-C2-N3-C4 -102°; N3-C4-N5-C6 -105° | 0.00
- 2: H15-N1-C2-N3 -64°; N1-C2-N3-C4 82°; N3-C4-N5-C6 142°; hydrogen bond N1-H···N9 2.28 Å | 0.70
- 3: H15-N1-C2-N3 171°; N1-C2-N3-C4 67°; N3-C4-N5-C6 -27° | 1.36
- 4: H15-N1-C2-N3 -65°; N1-C2-N3-C4 58°; N3-C4-N5-C6 177°; hydrogen bond N1-H···N9 2.14 Å | 1.70
- 5: H15-N1-C2-N3 144°; N1-C2-N3-C4 43°; N3-C4-N5-C6 -159°; hydrogen bond N1-H···N9 2.21 Å | 1.93

### N[C@@]1(/N=N/[C@@H]2CC[C@@H](C(F)(F)F)C2)CC[C@@H](S)C1

- 1: H19-N1-C2-N3 58°; N1-C2-N3-N4 3°; N3-N4-C5-C6 -120°; C7-C8-C9-F10 177°; C15-C16-S17-H34 59° | 0.00
- 2: H19-N1-C2-N3 66°; N1-C2-N3-N4 9°; N3-N4-C5-C6 -121°; C7-C8-C9-F10 -64°; C15-C16-S17-H34 60° | 0.38
- 3: H19-N1-C2-N3 67°; N1-C2-N3-N4 8°; N3-N4-C5-C6 -124°; C7-C8-C9-F10 -64°; C15-C16-S17-H34 -68° | 0.75
- 4: H19-N1-C2-N3 -59°; N1-C2-N3-N4 0°; N3-N4-C5-C6 -124°; C7-C8-C9-F10 56°; C15-C16-S17-H34 -68° | 1.64
- 5: H19-N1-C2-N3 -53°; N1-C2-N3-N4 9°; N3-N4-C5-C6 -119°; C7-C8-C9-F10 -63°; C15-C16-S17-H34 -68° | 1.71

### N[C@@]1(/N=N/[C@H]2CC[C@@H](C(F)(F)F)C2)CC[C@@H](S)C1

- 1: H19-N1-C2-N3 54°; N1-C2-N3-N4 -2°; N3-N4-C5-C6 127°; C7-C8-C9-F10 -64°; C15-C16-S17-H34 77° | 0.00
- 2: H19-N1-C2-N3 56°; N1-C2-N3-N4 -2°; N3-N4-C5-C6 135°; C7-C8-C9-F10 -58°; C15-C16-S17-H34 77° | 0.05
- 3: H19-N1-C2-N3 50°; N1-C2-N3-N4 153°; N3-N4-C5-C6 135°; C7-C8-C9-F10 -58°; C15-C16-S17-H34 61° | 1.26
- 4: H19-N1-C2-N3 62°; N1-C2-N3-N4 -161°; N3-N4-C5-C6 122°; C7-C8-C9-F10 180°; C15-C16-S17-H34 77° | 1.46